Calculated positions (Å), displacements from the relaxed shape (Å), forces (kcal/mol/Å, ±0.2) and work on the way back, half of force times distance (kcal/mol), a distorted molecule. Atoms in the order of the SMILES, hydrogens last

O=C[C@H](/C=C\c1ccco1)CCl

{"atoms": ["O", "C", "C", "C", "C", "C", "C", "C", "C", "O", "C", "Cl", "H", "H", "H", "H", "H", "H", "H", "H", "H"],
 "positions": [[-1.667, -2.887, 0.901], [-1.047, -1.794, 0.344], [-0.05, -1.169, 1.195], [1.27, -0.915, 0.186], [1.274, -0.14, -0.816], [0.451, 0.974, -1.2], [0.589, 2.073, -2.201], [-0.563, 2.893, -2.12], [-1.286, 2.196, -1.212], [-0.877, 1.14, -0.626], [0.365, -1.76, 2.465], [1.429, -0.567, 3.269], [-1.365, -1.42, -0.423], [-0.494, -0.134, 1.265], [1.867, -1.66, 0.323], [2.298, -0.123, -1.368], [1.464, 1.996, -2.677], [-0.679, 3.617, -2.65], [-2.443, 2.333, -0.86], [0.79, -2.702, 2.226], [-0.574, -1.849, 3.241]],
 "displacements": [[-0.096, 0.034, -0.034], [0.076, 0.098, -0.147], [0.003, -0.102, 0.009], [0.148, 0.023, -0.07], [-0.002, -0.084, -0.072], [0.062, -0.028, -0.035], [0.03, 0.099, -0.095], [0.078, 0.146, -0.001], [0.168, 0.007, -0.023], [-0.029, 0.015, -0.03], [0.039, -0.044, -0.035], [-0.056, 0.127, -0.124], [0.097, 0.068, 0.053], [-0.009, -0.053, -0.102], [-0.044, 0.006, -0.08], [0.114, -0.012, -0.038], [0.027, -0.119, 0.032], [0.19, 0.019, 0.084], [0.002, -0.084, -0.017], [-0.013, -0.023, -0.115], [-0.033, 0.008, 0.105]],
 "forces": [[62.7, 115.7, -79.2], [-2.9, -244.3, 296.9], [32.0, 91.1, -84.0], [-153.9, 0.1, 101.8], [70.3, 88.4, -98.2], [-33.8, 55.6, -45.2], [-43.7, -98.0, 119.5], [69.2, -223.1, 131.1], [-182.1, 79.8, 20.5], [101.0, -43.5, -16.3], [-73.5, 15.2, 59.3], [8.2, -11.7, 0.0], [-77.4, 92.5, -202.4], [13.9, -16.2, 12.5], [97.2, -93.5, 15.2], [-45.4, -2.0, 11.3], [66.8, 17.0, -52.1], [-49.9, 192.7, -129.2], [68.7, 8.9, -26.3], [17.9, -19.7, 15.2], [54.7, -5.0, -50.2]],
 "work": [[-0.3], [33.9], [5.0], [15.0], [0.2], [1.0], [11.2], [13.7], [15.3], [1.5], [2.8], [1.0], [6.0], [0.3], [3.0], [2.8], [0.9], [8.3], [0.1], [0.8], [3.6]]}

Sum of the work: 126.0 kcal/mol. Energy above the relaxed shape: 126.1 kcal/mol